Relaxed molecules, calculated positions (Å). Atoms in the order of the SMILES, hydrogens last

# C=C[C@H]1CCC[C@H](ON=O)C1

atom x y z
C1 2.063 -1.228 2.495
C2 1.681 -0.200 1.741
C3 0.527 -0.219 0.788
C4 -0.523 0.826 1.175
C5 -1.684 0.846 0.186
C6 -1.190 1.106 -1.232
C7 -0.125 0.104 -1.641
O8 -0.700 -1.225 -1.695
N9 -1.254 -1.445 -2.971
O10 -1.764 -2.502 -3.032
C11 1.015 0.037 -0.642
H12 1.541 -2.175 2.457
H13 2.905 -1.152 3.168
H14 2.228 0.737 1.803
H15 0.063 -1.208 0.822
H16 -0.046 1.813 1.200
H17 -0.883 0.623 2.184
H18 -2.409 1.610 0.470
H19 -2.201 -0.114 0.218
H20 -0.751 2.106 -1.294
H21 -2.013 1.068 -1.948
H22 0.255 0.331 -2.638
H23 1.543 0.995 -0.673
H24 1.722 -0.737 -0.945

Bonds of each atom but hydrogen, with their lengths:
C1: C2 1.331, H12 1.082, H13 1.081
C2: C1 1.331, C3 1.497, H14 1.087
C3: C2 1.497, C4 1.531, C11 1.533, H15 1.093
C4: C3 1.531, C5 1.525, H16 1.097, H17 1.090
C5: C4 1.525, C6 1.524, H18 1.091, H19 1.091
C6: C5 1.524, C7 1.518, H20 1.094, H21 1.092
C7: C6 1.518, O8 1.449, C11 1.517, H22 1.091
O8: C7 1.449, N9 1.408
N9: O8 1.408, O10 1.175
O10: N9 1.175
C11: C3 1.533, C7 1.517, H23 1.094, H24 1.091

Double bonds: C1=C2, N9=O10

C7 [C@H]: H22, O8, C11 anticlockwise seen from C6

# OOCC1CCC1

atom x y z
O1 0.549 -1.281 2.617
O2 -0.616 -0.480 2.277
C3 -0.161 0.516 1.372
C4 0.284 -0.047 0.049
C5 -0.770 -0.715 -0.860
C6 -0.074 -0.051 -2.070
C7 0.564 0.960 -1.090
H8 0.591 -1.107 3.564
H9 0.631 1.107 1.841
H10 -1.043 1.147 1.240
H11 1.138 -0.708 0.196
H12 -0.844 -1.799 -0.839
H13 -1.757 -0.287 -0.685
H14 0.678 -0.709 -2.500
H15 -0.701 0.342 -2.867
H16 1.592 1.268 -1.263
H17 -0.061 1.847 -0.984

Bonds of each atom but hydrogen, with their lengths:
O1: O2 1.454, H8 0.964
O2: O1 1.454, C3 1.421
C3: O2 1.421, C4 1.505, H9 1.094, H10 1.092
C4: C3 1.505, C5 1.544, C7 1.546, H11 1.090
C5: C4 1.544, C6 1.546, H12 1.087, H13 1.090
C6: C5 1.546, C7 1.546, H14 1.088, H15 1.088
C7: C4 1.546, C6 1.546, H16 1.087, H17 1.090

# CC#CC(=C=O)CB(O)O

atom x y z
C1 -0.192 -0.227 3.260
C2 -0.314 -0.504 1.832
C3 -0.447 -0.752 0.654
C4 -0.569 -0.960 -0.749
C5 -0.697 -2.203 -1.183
O6 -0.808 -3.286 -1.587
C7 -0.546 0.193 -1.737
B8 0.701 1.161 -1.601
O9 1.491 1.248 -0.496
O10 0.972 1.969 -2.662
H11 -1.167 -0.247 3.744
H12 0.445 -0.967 3.741
H13 0.248 0.755 3.422
H14 -0.581 -0.188 -2.758
H15 -1.456 0.789 -1.613
H16 1.203 0.670 0.218
H17 1.717 2.548 -2.484

Bonds of each atom but hydrogen, with their lengths:
C1: C2 1.460, H11 1.089, H12 1.088, H13 1.088
C2: C1 1.460, C3 1.211
C3: C2 1.211, C4 1.424
C4: C3 1.424, C5 1.323, C7 1.519
C5: C4 1.323, O6 1.161
O6: C5 1.161
C7: C4 1.519, B8 1.584, H14 1.090, H15 1.095
B8: C7 1.584, O9 1.361, O10 1.361
O9: B8 1.361, H16 0.963
O10: B8 1.361, H17 0.960

Double bonds: C4=C5, C5=O6
Triple bond: C2#C3

# CC(=O)/C=C/C=N\C(F)(F)F

atom x y z
C1 2.359 -0.249 -1.116
C2 1.179 -0.603 -1.979
O3 1.306 -0.983 -3.125
C4 -0.189 -0.486 -1.411
C5 -0.461 -0.080 -0.161
C6 -1.851 -0.007 0.286
N7 -2.319 0.351 1.420
C8 -1.411 0.747 2.435
F9 -0.564 -0.236 2.775
F10 -2.080 1.087 3.525
F11 -0.668 1.805 2.076
H12 3.270 -0.405 -1.686
H13 2.299 0.792 -0.798
H14 2.376 -0.867 -0.218
H15 -0.986 -0.759 -2.093
H16 0.331 0.194 0.519
H17 -2.591 -0.301 -0.453

Bonds of each atom but hydrogen, with their lengths:
C1: C2 1.504, H12 1.086, H13 1.090, H14 1.090
C2: C1 1.504, O3 1.214, C4 1.486
O3: C2 1.214
C4: C2 1.486, C5 1.342, H15 1.084
C5: C4 1.342, C6 1.462, H16 1.079
C6: C5 1.462, N7 1.278, H17 1.086
N7: C6 1.278, C8 1.418
C8: N7 1.418, F9 1.341, F10 1.323, F11 1.342
F9: C8 1.341
F10: C8 1.323
F11: C8 1.342

Double bonds: C2=O3, C4=C5, C6=N7

C4=C5 E: C2 and C6 on opposite sides
C6=N7 Z: C5 and C8 on the same side